Conformers, calculated (gas phase, atoms numbered as in the SMILES, hydrogens last, from a machine-learned potential, ±0.4 kJ/mol)

CCN(C)[C@@H]1CC[C@]2(NC(C)=O)CCCC[C@H]12:

conformer: shape, ΔE (kJ/mol)
1: C1-C2-N3-C4 69°; C2-N3-C5-C6 -179°; C7-C8-N9-C10 -64°; C8-N9-C10-C11 -176°; C7 on C8 axial; N9 on C8 equatorial; C5 on C17 equatorial, 0.0
2: C1-C2-N3-C4 -65°; C2-N3-C5-C6 177°; C7-C8-N9-C10 -64°; C8-N9-C10-C11 -176°; C7 on C8 axial; N9 on C8 equatorial; C5 on C17 equatorial, 5.4
3: C1-C2-N3-C4 150°; C2-N3-C5-C6 -171°; C7-C8-N9-C10 171°; C8-N9-C10-C11 178°; C7 on C8 axial; N9 on C8 equatorial; C5 on C17 equatorial, 10.1
4: C1-C2-N3-C4 65°; C2-N3-C5-C6 -49°; C7-C8-N9-C10 -56°; C8-N9-C10-C11 -179°, 17.0
5: C1-C2-N3-C4 62°; C2-N3-C5-C6 -92°; C7-C8-N9-C10 171°; C8-N9-C10-C11 -178°; C7 on C8 axial; N9 on C8 equatorial; C5 on C17 equatorial, 18.1

[SiH3]CSCc1ccc(Cl)cc1:

1: Si1-C2-S3-C4 179°; C2-S3-C4-C5 60°; S3-C4-C5-C6 71°, 0.0
2: Si1-C2-S3-C4 -74°; C2-S3-C4-C5 -57°; S3-C4-C5-C6 -64°, 0.2
3: Si1-C2-S3-C4 -100°; C2-S3-C4-C5 61°; S3-C4-C5-C6 71°, 3.9
4: Si1-C2-S3-C4 -180°; C2-S3-C4-C5 -180°; S3-C4-C5-C6 89°, 5.0
5: Si1-C2-S3-C4 81°; C2-S3-C4-C5 -179°; S3-C4-C5-C6 92°, 6.8

CC(=O)c1cccc(C(N)=O)n1:

1: C1-C2-C4-C5 -180°; C7-C8-C9-N10 -180°; C8-C9-N10-H19 0°, 0.0
2: C1-C2-C4-C5 -1°; C7-C8-C9-N10 180°; C8-C9-N10-H19 179°, 16.7
3: C1-C2-C4-C5 -178°; C7-C8-C9-N10 -35°; C8-C9-N10-H19 -173°, 32.6

COc1cnccc1C1CC1:

1: C1-O2-C3-C4 0°; C7-C8-C9-C10 34°, 0.0
2: C1-O2-C3-C4 -1°; C7-C8-C9-C10 -10°, 2.2
3: C1-O2-C3-C4 -1°; C7-C8-C9-C10 143°, 3.7
4: C1-O2-C3-C4 110°; C7-C8-C9-C10 122°, 15.9

CO[C@@H]1C[C@@H](C(N)=O)CCC1=O:

1: C1-O2-C3-C4 -172°; C4-C5-C6-N7 -115°; C5-C6-N7-H20 6°, 0.0
2: C1-O2-C3-C4 -168°; C4-C5-C6-N7 -60°; C5-C6-N7-H20 -7°, 4.4
3: C1-O2-C3-C4 -78°; C4-C5-C6-N7 -127°; C5-C6-N7-H20 -177°, 7.9
4: C1-O2-C3-C4 -173°; C4-C5-C6-N7 58°; C5-C6-N7-H20 174°, 9.6

CO[C@@H]1C[C@H](C(N)=O)CCC1=O:

1: C1-O2-C3-C4 -166°; C4-C5-C6-N7 108°; C5-C6-N7-H20 0°, 0.0
2: C1-O2-C3-C4 -165°; C4-C5-C6-N7 -44°; C5-C6-N7-H20 -7°; hydrogen bond N7-H···O2 2.00 Å, 3.9
3: C1-O2-C3-C4 56°; C4-C5-C6-N7 117°; C5-C6-N7-H20 -178°, 6.7